**Computed conformers (gas phase, atoms numbered as in the SMILES, hydrogens last, from a machine-learned potential, ±0.004 eV)**

**Br[C@H]1CC[C@H]2OCCCC[C@@H]2C1**

conformer	shape	ΔE (eV)
1	Br1 on C2 axial; O6 on C5 equatorial; C10 on C11 equatorial	0.000
2	differs in other angles	0.239
3	differs in other angles	0.248
4	differs in other angles	0.296

**Br[C@H]1CC[C@@H]2OCCCC[C@H]2C1**

conformer	shape	ΔE (eV)
1	Br1 on C2 equatorial; O6 on C5 equatorial; C10 on C11 equatorial	0.000
2	Br1 on C2 equatorial; O6 on C5 equatorial; C10 on C11 equatorial	0.134
3	differs in other angles	0.232
4	differs in other angles	0.272

**Br[C@H]1CC[C@@H]2OCCCC[C@@H]2C1**

conformer	shape	ΔE (eV)
1	Br1 on C2 axial; O6 on C5 axial; C10 on C11 equatorial	0.000
2	Br1 on C2 equatorial; O6 on C5 equatorial; C10 on C11 axial	0.042
3	Br1 on C2 axial; O6 on C5 axial; C10 on C11 equatorial	0.047
4	Br1 on C2 equatorial; O6 on C5 equatorial; C10 on C11 axial	0.152

**COC(=O)/C=N/OC(=O)CB(O)O**

conformer	shape	ΔE (eV)
1	C1-O2-C3-O4 0°; O2-C3-C5-N6 7°; C5-N6-O7-C8 -177°; N6-O7-C8-O9 -170°; O7-C8-C10-B11 -80°; hydrogen bond O13-H···N6 2.10 Å	0.000
2	C1-O2-C3-O4 0°; O2-C3-C5-N6 -5°; C5-N6-O7-C8 -178°; N6-O7-C8-O9 172°; O7-C8-C10-B11 79°; hydrogen bond O12-H···N6 2.21 Å	0.088
3	C1-O2-C3-O4 1°; O2-C3-C5-N6 -175°; C5-N6-O7-C8 176°; N6-O7-C8-O9 -173°; O7-C8-C10-B11 -78°	0.097
4	C1-O2-C3-O4 1°; O2-C3-C5-N6 1°; C5-N6-O7-C8 180°; N6-O7-C8-O9 -175°; O7-C8-C10-B11 -60°	0.196